## Vibrations, calculated (gas phase, harmonic)

### C=C[C@@H]1C[C@@H]2C[C@H](C(=O)OC)C[C@H](/C=N\O)C[C@@H]2SC[C@H]1F, C16H24FNO3S

Harmonic vibrations (cm^-1): 17, 32, 43, 49, 62, 69, 79, 104, 123, 130, 154, 168, 173, 205, 210, 222, 236, 240, 276, 286, 300, 324, 329, 340, 357, 396, 414, 434, 455, 465, 483, 506, 532, 539, 573, 609, 679, 696, 719, 760, 784, 794, 825, 848, 863, 866, 878, 894, 918, 928, 934, 957, 962, 1005, 1014, 1035, 1046, 1047, 1069, 1080, 1082, 1095, 1101, 1124, 1127, 1146, 1151, 1162, 1186, 1190, 1208, 1218, 1230, 1245, 1252, 1272, 1283, 1291, 1295, 1303, 1309, 1318, 1326, 1331, 1334, 1345, 1350, 1366, 1369, 1383, 1386, 1391, 1395, 1400, 1415, 1420, 1463, 1469, 1478, 1485, 1491, 1496, 1496, 1509, 1510, 1696, 1703, 1792, 2997, 3023, 3024, 3026, 3029, 3033, 3043, 3045, 3049, 3053, 3054, 3065, 3074, 3076, 3082, 3108, 3115, 3134, 3147, 3148, 3165, 3179, 3238, 3844
Zero-point energy: 10.581 eV
Entropy at 298.15 K (vibrations below 60 cm^-1 counted as 60): 659.0 J/(mol K)
Rotational constants (GHz): 0.298, 0.161, 0.128

### C=C[C@@H]1C[C@@H]2C[C@@H](C(=O)OC)C[C@H]2CS1, C12H18O2S

Harmonic vibrations (cm^-1): 20, 29, 61, 72, 108, 137, 159, 181, 221, 227, 253, 274, 296, 328, 356, 359, 377, 423, 465, 513, 589, 637, 669, 674, 732, 752, 783, 808, 847, 878, 915, 940, 942, 963, 972, 1000, 1018, 1041, 1062, 1063, 1087, 1089, 1113, 1141, 1149, 1158, 1182, 1186, 1196, 1212, 1233, 1248, 1252, 1273, 1282, 1298, 1306, 1319, 1328, 1335, 1355, 1363, 1396, 1397, 1416, 1461, 1472, 1479, 1480, 1489, 1496, 1500, 1509, 1691, 1790, 2990, 3014, 3018, 3032, 3038, 3040, 3047, 3064, 3068, 3093, 3096, 3114, 3121, 3143, 3146, 3152, 3179, 3239
Zero-point energy: 7.713 eV
Entropy at 298.15 K (vibrations below 60 cm^-1 counted as 60): 517.2 J/(mol K)
Rotational constants (GHz): 1.346, 0.240, 0.221

### C=C[C@@H]1C[C@@H]2C[C@@H]([Si](C)(C)C)[C@@H]2CC[C@H]1O, C14H26OSi

Harmonic vibrations (cm^-1): 29, 44, 58, 86, 98, 119, 144, 149, 162, 164, 178, 179, 201, 221, 236, 260, 267, 277, 297, 332, 356, 367, 401, 442, 457, 500, 544, 563, 607, 658, 675, 686, 700, 701, 736, 755, 762, 773, 852, 856, 861, 872, 882, 913, 937, 944, 954, 966, 982, 1022, 1028, 1043, 1054, 1066, 1066, 1095, 1116, 1127, 1132, 1148, 1194, 1214, 1230, 1238, 1258, 1272, 1276, 1286, 1286, 1287, 1293, 1301, 1305, 1319, 1325, 1346, 1357, 1366, 1394, 1397, 1399, 1443, 1459, 1460, 1460, 1463, 1470, 1471, 1477, 1487, 1494, 1497, 1506, 1686, 2953, 3007, 3013, 3018, 3024, 3024, 3025, 3026, 3026, 3031, 3040, 3045, 3058, 3064, 3083, 3090, 3105, 3106, 3107, 3107, 3108, 3110, 3124, 3143, 3235, 3790
Zero-point energy: 10.122 eV
Entropy at 298.15 K (vibrations below 60 cm^-1 counted as 60): 587.5 J/(mol K)
Rotational constants (GHz): 0.979, 0.227, 0.209

### C=C[C@@H]1C[C@@H]2C[C@@H]([Si](C)(C)C)[C@H]2CC[C@@H]1O, C14H26OSi

Harmonic vibrations (cm^-1): 44, 50, 74, 91, 116, 125, 131, 151, 153, 174, 184, 190, 200, 214, 224, 241, 253, 293, 294, 338, 355, 378, 396, 438, 494, 509, 562, 582, 659, 671, 677, 688, 696, 698, 705, 747, 764, 775, 822, 857, 860, 869, 878, 903, 927, 942, 943, 961, 975, 994, 1020, 1033, 1041, 1067, 1073, 1105, 1110, 1134, 1142, 1188, 1195, 1196, 1220, 1249, 1254, 1262, 1283, 1285, 1287, 1289, 1293, 1299, 1313, 1327, 1334, 1359, 1368, 1388, 1399, 1417, 1428, 1440, 1456, 1458, 1461, 1461, 1470, 1471, 1478, 1488, 1493, 1499, 1503, 1686, 2968, 3000, 3019, 3021, 3022, 3024, 3027, 3031, 3036, 3037, 3046, 3048, 3066, 3073, 3089, 3092, 3102, 3104, 3107, 3108, 3109, 3118, 3128, 3155, 3241, 3795
Zero-point energy: 10.139 eV
Entropy at 298.15 K (vibrations below 60 cm^-1 counted as 60): 582.6 J/(mol K)
Rotational constants (GHz): 1.000, 0.259, 0.234

### C=C[C@@H]1C[C@@H]2C[C@@H]([Si](C)(C)C)[C@H]2CC[C@H]1O, C14H26OSi

Harmonic vibrations (cm^-1): 39, 51, 73, 86, 104, 121, 135, 151, 163, 174, 178, 188, 204, 216, 230, 263, 270, 277, 302, 335, 365, 374, 412, 450, 464, 501, 540, 562, 586, 662, 677, 678, 696, 698, 710, 758, 765, 776, 846, 853, 859, 862, 874, 911, 941, 942, 948, 969, 980, 1028, 1030, 1038, 1046, 1076, 1081, 1092, 1120, 1135, 1147, 1153, 1191, 1217, 1225, 1243, 1254, 1266, 1278, 1286, 1288, 1295, 1298, 1303, 1307, 1321, 1334, 1342, 1359, 1367, 1385, 1396, 1417, 1436, 1458, 1460, 1462, 1462, 1470, 1471, 1478, 1489, 1492, 1500, 1506, 1686, 2965, 3002, 3004, 3024, 3024, 3025, 3026, 3027, 3035, 3036, 3040, 3044, 3060, 3081, 3091, 3096, 3102, 3105, 3108, 3109, 3112, 3117, 3125, 3143, 3235, 3792
Zero-point energy: 10.132 eV
Entropy at 298.15 K (vibrations below 60 cm^-1 counted as 60): 583.8 J/(mol K)
Rotational constants (GHz): 1.033, 0.240, 0.216

### C=C[C@@H]1C[C@@H]2C[C@@H]2CC[C@@H](C(F)(F)F)C1, C12H17F3

Harmonic vibrations (cm^-1): 58, 63, 84, 126, 127, 188, 208, 223, 242, 263, 306, 328, 376, 398, 413, 444, 459, 510, 519, 550, 566, 578, 676, 714, 760, 806, 815, 852, 855, 865, 902, 935, 937, 972, 981, 1007, 1027, 1040, 1048, 1061, 1071, 1090, 1105, 1133, 1141, 1146, 1164, 1188, 1205, 1227, 1240, 1255, 1269, 1281, 1293, 1312, 1326, 1330, 1342, 1364, 1377, 1395, 1398, 1422, 1437, 1448, 1458, 1487, 1495, 1503, 1511, 1513, 1690, 2999, 3030, 3035, 3038, 3046, 3062, 3069, 3080, 3094, 3105, 3133, 3133, 3139, 3145, 3155, 3226, 3240
Zero-point energy: 7.416 eV
Entropy at 298.15 K (vibrations below 60 cm^-1 counted as 60): 486.2 J/(mol K)
Rotational constants (GHz): 0.818, 0.471, 0.349